Bond dissociation enthalpy by substituent, calculated (isolated molecules, 298.15 K, from a machine-learned potential, ±2 kJ/mol):

substituent: molecule | product | bond dissociation enthalpy (kJ/mol)
cyano: N#CCCc1cccc(-c2ccccc2)c1 | N#CCCc1[c]c(-c2ccccc2)ccc1 + [H] | 471.8
carboxy: O=C(O)CCc1cccc(-c2ccccc2)c1 | O=C(O)CCc1[c]c(-c2ccccc2)ccc1 + [H] | 470.9
methoxy: COCCc1cccc(-c2ccccc2)c1 | COCCc1[c]c(-c2ccccc2)ccc1 + [H] | 470.7
amino: NCCc1cccc(-c2ccccc2)c1 | NCCc1[c]c(-c2ccccc2)ccc1 + [H] | 469.8
fluoro: FCCc1cccc(-c2ccccc2)c1 | FCCc1[c]c(-c2ccccc2)ccc1 + [H] | 470.9
chloro: ClCCc1cccc(-c2ccccc2)c1 | ClCCc1[c]c(-c2ccccc2)ccc1 + [H] | 470.9
carbamoyl: NC(=O)CCc1cccc(-c2ccccc2)c1 | NC(=O)CCc1[c]c(-c2ccccc2)ccc1 + [H] | 470.8
tert-butyl: CC(C)(C)CCc1cccc(-c2ccccc2)c1 | CC(C)(C)CCc1[c]c(-c2ccccc2)ccc1 + [H] | 470.0
H: CCc1cccc(-c2ccccc2)c1 | CCc1[c]c(-c2ccccc2)ccc1 + [H] | 470.1
trifluoromethyl: FC(F)(F)CCc1cccc(-c2ccccc2)c1 | FC(F)(F)CCc1[c]c(-c2ccccc2)ccc1 + [H] | 470.8
nitro: O=[N+]([O-])CCc1cccc(-c2ccccc2)c1 | O=[N+]([O-])CCc1[c]c(-c2ccccc2)ccc1 + [H] | 471.8
ethynyl: C#CCCc1cccc(-c2ccccc2)c1 | C#CCCc1[c]c(-c2ccccc2)ccc1 + [H] | 470.8

benzyl: O=C1CC(Cc2ccccc2)CN1F | O=C1CC(Cc2ccccc2)[CH]N1F + [H] | 400.8
hydroxymethyl: O=C1CC(CO)CN1F | O=C1CC(CO)[CH]N1F + [H] | 399.9
aminomethyl: NCC1CC(=O)N(F)C1 | NCC1[CH]N(F)C(=O)C1 + [H] | 402.2
isopropyl: CC(C)C1CC(=O)N(F)C1 | CC(C)C1[CH]N(F)C(=O)C1 + [H] | 401.4
fluoro: O=C1CC(F)CN1F | O=C1CC(F)[CH]N1F + [H] | 396.7
ethyl: CCC1CC(=O)N(F)C1 | CCC1[CH]N(F)C(=O)C1 + [H] | 401.0
ethynyl: C#CC1CC(=O)N(F)C1 | C#CC1[CH]N(F)C(=O)C1 + [H] | 406.3
chloro: O=C1CC(Cl)CN1F | O=C1CC(Cl)[CH]N1F + [H] | 394.4
cyclopropyl: O=C1CC(C2CC2)CN1F | O=C1CC(C2CC2)[CH]N1F + [H] | 401.4
formyl: O=CC1CC(=O)N(F)C1 | O=CC1[CH]N(F)C(=O)C1 + [H] | 398.6
trifluoromethyl: O=C1CC(C(F)(F)F)CN1F | O=C1CC(C(F)(F)F)[CH]N1F + [H] | 400.9
methylthio: CSC1CC(=O)N(F)C1 | CSC1[CH]N(F)C(=O)C1 + [H] | 390.0

cyclopropyl: COCC(O)CC1CC1 | COC[C](O)CC1CC1 + [H] | 395.6
trifluoromethyl: COCC(O)CC(F)(F)F | COC[C](O)CC(F)(F)F + [H] | 395.0
bromo: COCC(O)CBr | COC[C](O)CBr + [H] | 375.5
carbamoyl: COCC(O)CC(N)=O | COC[C](O)CC(N)=O + [H] | 393.0
ethyl: CCCC(O)COC | CCC[C](O)COC + [H] | 395.2
vinyl: C=CCC(O)COC | C=CC[C](O)COC + [H] | 395.3
methylsulfonyl: COCC(O)CS(C)(=O)=O | COC[C](O)CS(C)(=O)=O + [H] | 386.1
isopropyl: COCC(O)CC(C)C | COC[C](O)CC(C)C + [H] | 395.0
H: COCC(C)O | COC[C](C)O + [H] | 393.6
dimethylamino: COCC(O)CN(C)C | COC[C](O)CN(C)C + [H] | 386.4
methylperoxy: COCC(O)COOC | COC[C](O)COOC + [H] | 393.2
acetoxy: COCC(O)COC(C)=O | COC[C](O)COC(C)=O + [H] | 386.3